## Calculated proton affinities (gas phase, 298.15 K, ±0.4 kcal/mol)

### CC([SiH3])C#N

ion formed	atom	proton affinity (kcal/mol)
CC([SiH3])C#[NH+]	N	194.1

### CCC([SiH3])C#N

ion formed	atom	proton affinity (kcal/mol)
CCC([SiH3])C#[NH+]	N	195.3